Computed effects of one substituent (gas phase, 298.15 K, from a machine-learned potential, ±0.6 kcal/mol)

**Bond dissociation enthalpy**

| substituent | molecule | product | bond dissociation enthalpy (kcal/mol) |
| --- | --- | --- | --- |
| acetyl | CC(=O)CC(=O)c1cccc(N)c1 | CC(=O)CC(=O)c1c[c]cc(N)c1 + [H] | 112.5 |
| carbamoyl | NC(=O)CC(=O)c1cccc(N)c1 | NC(=O)CC(=O)c1c[c]cc(N)c1 + [H] | 112.6 |
| tert-butyl | CC(C)(C)CC(=O)c1cccc(N)c1 | CC(C)(C)CC(=O)c1c[c]cc(N)c1 + [H] | 112.6 |
| vinyl | C=CCC(=O)c1cccc(N)c1 | C=CCC(=O)c1c[c]cc(N)c1 + [H] | 112.7 |
| methylthio | CSCC(=O)c1cccc(N)c1 | CSCC(=O)c1c[c]cc(N)c1 + [H] | 112.7 |
| methylsulfonyl | CS(=O)(=O)CC(=O)c1cccc(N)c1 | CS(=O)(=O)CC(=O)c1c[c]cc(N)c1 + [H] | 112.8 |
| acetoxy | CC(=O)OCC(=O)c1cccc(N)c1 | CC(=O)OCC(=O)c1c[c]cc(N)c1 + [H] | 112.8 |
| chloro | Nc1cccc(C(=O)CCl)c1 | Nc1c[c]cc(C(=O)CCl)c1 + [H] | 112.9 |
| bromo | Nc1cccc(C(=O)CBr)c1 | Nc1c[c]cc(C(=O)CBr)c1 + [H] | 112.9 |
| cyano | N#CCC(=O)c1cccc(N)c1 | N#CCC(=O)c1c[c]cc(N)c1 + [H] | 112.9 |
| trifluoromethyl | Nc1cccc(C(=O)CC(F)(F)F)c1 | Nc1c[c]cc(C(=O)CC(F)(F)F)c1 + [H] | 112.9 |
| carboxy | Nc1cccc(C(=O)CC(=O)O)c1 | Nc1c[c]cc(C(=O)CC(=O)O)c1 + [H] | 113.1 |

**Proton affinity**

| substituent | molecule | product | proton affinity (kcal/mol) |
| --- | --- | --- | --- |
| trifluoromethoxy | COC(CCC#N)(OC)OC(F)(F)F | COC(CCC#N)(OC(F)(F)F)[OH+]C | 189.4 |
| chloro | COC(Cl)(CCC#N)OC | COC(Cl)(CCC#N)[OH+]C | 189.7 |
| ethynyl | C#CC(CCC#N)(OC)OC | C#CC(CCC#N)(OC)[OH+]C | 197.6 |
| H | COC(CCC#N)OC | COC(CCC#N)[OH+]C | 200.2 |
| methylthio | COC(CCC#N)(OC)SC | COC(CCC#N)([OH+]C)SC | 200.3 |
| dihydroxyboryl | COC(CCC#N)(OC)B(O)O | COC(CCC#N)([OH+]C)B(O)O | 200.5 |

| substituent | molecule | product | proton affinity (kcal/mol) |
| --- | --- | --- | --- |
| nitro | C=C(C)CC(=N)[N+](=O)[O-] | C=C(C)CC(=[NH2+])[N+](=O)[O-] | 201.0 |
| H | C=C(C)CC=N | C=C(C)CC=[NH2+] | 221.6 |
| 4-nitrophenyl | C=C(C)CC(=N)c1ccc([N+](=O)[O-])cc1 | C=C(C)CC(=[NH2+])c1ccc([N+](=O)[O-])cc1 | 222.9 |
| hydroxymethyl | C=C(C)CC(=N)CO | C=C(C)CC(=[NH2+])CO | 227.8 |
| vinyl | C=CC(=N)CC(=C)C | C=CC(=[NH2+])CC(=C)C | 229.1 |
| carboxymethyl | C=C(C)CC(=N)CC(=O)O | C=C(C)CC(=[NH2+])CC(=O)O | 229.4 |
| aminomethyl | C=C(C)CC(=N)CN | C=C(C)CC(=[NH2+])CN | 234.9 |